Vibrations (computed, gas phase, harmonic)

**CC(C)(CC(=O)OC(=O)c1ccccc1)NC(=O)c1cnn[nH]1, C15H16N4O4**

Harmonic vibrations (cm^-1): 16, 17, 34, 48, 53, 59, 75, 102, 114, 144, 158, 174, 195, 212, 231, 240, 268, 286, 297, 313, 351, 381, 410, 413, 418, 431, 471, 484, 501, 507, 591, 624, 639, 654, 671, 691, 709, 738, 740, 781, 795, 807, 852, 867, 869, 872, 894, 940, 945, 959, 963, 992, 1003, 1006, 1018, 1020, 1034, 1050, 1057, 1067, 1092, 1104, 1119, 1143, 1178, 1191, 1195, 1214, 1222, 1248, 1271, 1281, 1300, 1337, 1343, 1349, 1364, 1380, 1408, 1430, 1459, 1480, 1486, 1490, 1496, 1508, 1522, 1529, 1549, 1608, 1633, 1650, 1732, 1788, 1856, 3042, 3046, 3083, 3120, 3123, 3137, 3150, 3153, 3186, 3196, 3205, 3214, 3232, 3266, 3628, 3635
Zero-point energy: 191.0 kcal/mol
Entropy at 298.15 K (vibrations below 60 cm^-1 counted as 60): 634.7 J/(mol K)
Rotational constants (GHz): 0.326, 0.237, 0.153

**O=C(CC1CC1)OCC1CC1, C9H14O2**

Harmonic vibrations (cm^-1): 21, 39, 71, 78, 100, 149, 241, 279, 314, 351, 372, 400, 534, 592, 697, 777, 783, 813, 816, 850, 853, 888, 910, 939, 952, 972, 1007, 1040, 1043, 1052, 1059, 1076, 1086, 1134, 1138, 1161, 1197, 1201, 1206, 1224, 1231, 1236, 1272, 1319, 1356, 1389, 1438, 1448, 1463, 1477, 1477, 1498, 1522, 1523, 1794, 3046, 3075, 3087, 3131, 3143, 3148, 3148, 3154, 3174, 3182, 3230, 3235, 3243, 3251
Zero-point energy: 136.0 kcal/mol
Entropy at 298.15 K (vibrations below 60 cm^-1 counted as 60): 447.4 J/(mol K)
Rotational constants (GHz): 2.782, 0.492, 0.459

**CC(=O)C/C(=C/c1ccc([N+](=O)[O-])cc1)C1CC1, C14H15NO3**

Harmonic vibrations (cm^-1): 28, 30, 38, 51, 62, 76, 102, 107, 132, 162, 209, 239, 246, 269, 338, 343, 383, 420, 423, 463, 500, 527, 534, 578, 638, 657, 696, 720, 731, 767, 800, 813, 826, 842, 851, 862, 871, 888, 908, 944, 948, 986, 988, 998, 1034, 1052, 1057, 1089, 1101, 1122, 1134, 1143, 1183, 1191, 1199, 1206, 1218, 1228, 1247, 1323, 1338, 1344, 1363, 1385, 1397, 1429, 1444, 1451, 1471, 1474, 1486, 1514, 1533, 1580, 1645, 1648, 1698, 1776, 3025, 3044, 3070, 3114, 3136, 3139, 3148, 3160, 3165, 3185, 3211, 3228, 3234, 3235, 3242
Zero-point energy: 165.6 kcal/mol
Entropy at 298.15 K (vibrations below 60 cm^-1 counted as 60): 564.6 J/(mol K)
Rotational constants (GHz): 1.076, 0.171, 0.165